## Bond lengths and angles, calculated (isolated molecules, atoms numbered as in the SMILES, hydrogens last)

### NC(=O)CNC(=O)c1cccc(C2CC2)c1

| bond | length (Å) |
| --- | --- |
| N1-C2 | 1.351 |
| C2=O3 | 1.217 |
| C2-C4 | 1.528 |
| C4-N5 | 1.450 |
| N5-C6 | 1.354 |
| C6=O7 | 1.228 |
| C6-C8 | 1.493 |
| C8:C9 | 1.395 |
| C9:C10 | 1.388 |
| C10:C11 | 1.390 |
| C11:C12 | 1.396 |
| C12-C13 | 1.482 |
| C13-C14 | 1.509 |
| C14-C15 | 1.496 |
| C12:C16 | 1.395 |
| C16:C8 | 1.391 |
| C15-C13 | 1.509 |

| angle | value (degrees) |
| --- | --- |
| N1-C2-O3 | 124.3 |
| N1-C2-C4 | 114.2 |
| O3-C2-C4 | 121.5 |
| C2-C4-N5 | 113.5 |
| C4-N5-C6 | 121.9 |
| N5-C6-O7 | 121.8 |
| N5-C6-C8 | 116.3 |
| O7-C6-C8 | 121.8 |
| C6-C8-C9 | 122.8 |
| C6-C8-C16 | 117.2 |
| C9-C8-C16 | 120.0 |
| C8-C9-C10 | 119.4 |
| C9-C10-C11 | 120.2 |
| C10-C11-C12 | 121.0 |

### CC(=O)/C=C/C=N/[Si](C)(C)C

| bond | length (Å) |
| --- | --- |
| C1-C2 | 1.505 |
| C2=O3 | 1.213 |
| C2-C4 | 1.489 |
| C4=C5 | 1.340 |
| C5-C6 | 1.462 |
| C6=N7 | 1.271 |
| N7-Si8 | 1.752 |
| Si8-C9 | 1.859 |
| Si8-C10 | 1.869 |
| Si8-C11 | 1.860 |

| angle | value (degrees) |
| --- | --- |
| C1-C2-O3 | 122.2 |
| C1-C2-C4 | 116.3 |
| O3-C2-C4 | 121.6 |
| C2-C4-C5 | 121.6 |
| C4-C5-C6 | 122.1 |
| C5-C6-N7 | 121.9 |
| C6-N7-Si8 | 124.4 |
| N7-Si8-C9 | 106.4 |
| N7-Si8-C10 | 112.1 |
| N7-Si8-C11 | 106.4 |
| C9-Si8-C10 | 110.3 |
| C9-Si8-C11 | 111.3 |
| C10-Si8-C11 | 110.3 |

### CC(=O)/C=C/C=N\[Si](C)(C)C

| bond | length (Å) |
| --- | --- |
| C1-C2 | 1.507 |
| C2=O3 | 1.216 |
| C2-C4 | 1.481 |
| C4=C5 | 1.341 |
| C5-C6 | 1.470 |
| C6=N7 | 1.269 |
| N7-Si8 | 1.751 |
| Si8-C9 | 1.868 |
| Si8-C10 | 1.868 |
| Si8-C11 | 1.857 |

| angle | value (degrees) |
| --- | --- |
| C1-C2-O3 | 121.6 |
| C1-C2-C4 | 119.0 |
| O3-C2-C4 | 119.4 |
| C2-C4-C5 | 124.6 |
| C4-C5-C6 | 121.5 |
| C5-C6-N7 | 127.1 |
| C6-N7-Si8 | 130.0 |
| N7-Si8-C9 | 110.2 |
| N7-Si8-C10 | 110.1 |
| N7-Si8-C11 | 106.3 |
| C9-Si8-C10 | 111.0 |
| C9-Si8-C11 | 109.6 |
| C10-Si8-C11 | 109.6 |

### CC(=O)/C=C\C=N/[Si](C)(C)C

| bond | length (Å) |
| --- | --- |
| C1-C2 | 1.507 |
| C2=O3 | 1.214 |
| C2-C4 | 1.490 |
| C4=C5 | 1.345 |
| C5-C6 | 1.474 |
| C6=N7 | 1.272 |
| N7-Si8 | 1.749 |
| Si8-C9 | 1.869 |
| Si8-C10 | 1.868 |
| Si8-C11 | 1.858 |

| angle | value (degrees) |
| --- | --- |
| C1-C2-O3 | 121.8 |
| C1-C2-C4 | 115.2 |
| O3-C2-C4 | 123.1 |
| C2-C4-C5 | 126.5 |
| C4-C5-C6 | 126.9 |
| C5-C6-N7 | 124.7 |
| C6-N7-Si8 | 131.5 |
| N7-Si8-C9 | 111.1 |
| N7-Si8-C10 | 109.7 |
| N7-Si8-C11 | 106.1 |
| C9-Si8-C10 | 111.3 |
| C9-Si8-C11 | 109.0 |
| C10-Si8-C11 | 109.4 |

### CC#CC/C(=N/C)c1ccc(C(F)(F)F)cc1

| bond | length (Å) |
| --- | --- |
| C1-C2 | 1.460 |
| C2#C3 | 1.206 |
| C3-C4 | 1.463 |
| C4-C5 | 1.515 |
| C5=N6 | 1.271 |
| N6-C7 | 1.452 |
| C5-C8 | 1.494 |
| C8:C9 | 1.394 |
| C9:C10 | 1.389 |
| C10:C11 | 1.389 |
| C11-C12 | 1.499 |
| C12-F13 | 1.336 |
| C12-F14 | 1.338 |
| C12-F15 | 1.342 |
| C11:C16 | 1.391 |
| C16:C17 | 1.387 |
| C17:C8 | 1.395 |

| angle | value (degrees) |
| --- | --- |
| C1-C2-C3 | 179.6 |
| C2-C3-C4 | 177.9 |
| C3-C4-C5 | 111.5 |
| C4-C5-N6 | 118.1 |
| C4-C5-C8 | 115.6 |
| N6-C5-C8 | 126.3 |
| C5-N6-C7 | 120.3 |
| C5-C8-C9 | 120.2 |
| C5-C8-C17 | 120.5 |
| C9-C8-C17 | 119.3 |
| C8-C9-C10 | 120.5 |
| C9-C10-C11 | 119.6 |
| C10-C11-C12 | 120.0 |
| C10-C11-C16 | 120.5 |